**Torsional energies (computed, gas phase, the rest relaxed at each angle, atoms numbered as in the SMILES, hydrogens last, from a machine-learned potential, ±0.4 kJ/mol)**

N#CCC=C=CN:

C2-C3-C4-C5 angle (degrees),torsional energy (kJ/mol)
-150,2
-120,0
-90,3
-60,7
-30,4
0,1
30,4
60,7
90,3
120,0
150,2
180,6

Cc1ccc(CC[SiH3])cc1:

C4-C5-C6-C7 angle (degrees),torsional energy (kJ/mol)
-150,4
-120,1
-90,0
-60,1
-30,4
0,4
30,4
60,1
90,0
120,1
150,4
180,4

C#CC[SiH2]OC:

C2-C3-Si4-O5 angle (degrees),torsional energy (kJ/mol)
-150,4
-120,8
-90,5
-60,4
-30,10
0,15
30,10
60,4
90,5
120,8
150,4
180,0